Geometry (computed, isolated molecules, Å, at the energy minimum)

29
C9H10FN5O3S
H -1.469 3.909 0.425
F 1.590 -1.413 2.667
H -2.625 1.820 -0.196
H 0.168 -4.588 -2.918
C -0.461 0.715 2.439
C 0.792 -4.241 -0.062
H 2.485 0.934 -2.363
O 0.425 -4.982 -2.083
N 0.500 0.203 1.485
H -2.594 3.490 1.541
H -0.036 3.175 -3.459
C 0.830 -1.142 1.599
N 0.422 -3.870 -1.217
C -0.533 1.621 -0.226
C -1.808 1.910 0.525
H -0.236 1.755 2.665
O 0.871 -3.395 0.983
H -0.415 0.118 3.344
N -0.439 2.249 -1.413
H -0.205 -1.916 -0.066
C 0.500 0.793 0.214
N 1.566 0.544 -0.558
C 0.625 2.019 -2.146
C 1.633 1.137 -1.731
H 1.076 -5.253 0.194
C 0.437 -2.108 0.777
O 0.751 2.633 -3.339
S -2.149 0.656 1.781
N -1.703 3.228 1.139
SMILES: N[C@@H]1SCN(/C(F)=C/O/C=N/O)c2ncc(O)nc21

29
C9H10FN5O3S
C -1.578 1.581 -0.096
H 1.089 -3.714 -2.686
C -0.400 1.514 -0.710
C 0.664 -0.476 0.113
C 0.166 -0.273 -2.261
N 1.017 0.146 1.245
C 0.677 -1.870 0.018
H -0.243 0.452 -2.957
H 1.899 -3.634 2.934
H 1.699 -0.101 3.178
N 1.375 -3.076 -1.954
N 0.295 0.341 -0.958
C 0.214 -2.666 -1.175
H -0.502 3.454 1.150
S -0.930 -1.716 -2.206
H 1.137 -0.621 -2.609
O -2.235 2.741 0.218
C -1.499 3.707 0.823
H -2.096 0.678 0.184
H 2.028 -3.563 -1.351
O 1.945 -2.706 3.189
N 1.118 -2.612 1.048
C 1.494 -1.989 2.141
H -0.379 -3.499 -0.787
C 1.422 -0.595 2.257
O -3.237 5.041 0.562
N -1.935 4.877 1.050
F 0.212 2.627 -1.154
H -3.419 5.953 0.795
SMILES: N[C@@H]1SCN(/C(F)=C/O/C=N\O)c2ncc(O)nc21

29
C9H10FN5O3S
O 2.124 0.586 -1.863
N 0.681 -0.017 0.452
N -1.865 2.425 1.539
H 0.314 2.029 0.203
C -1.247 1.351 2.308
O -4.135 -2.249 1.437
C 0.927 1.362 0.807
N -2.675 -0.515 1.813
O 3.345 -0.117 -5.045
N 3.053 -0.421 -3.702
H -4.623 -1.674 2.036
H -1.650 1.238 3.318
C 1.700 -0.805 -0.048
H -1.833 3.288 2.067
S 0.516 1.676 2.542
C -1.476 0.044 1.596
H 1.978 1.584 0.657
C -0.554 -0.580 0.749
H 3.716 -0.943 -5.361
C -1.998 -2.310 0.420
C 2.499 0.582 -3.157
H 2.280 1.513 -3.664
C -2.935 -1.667 1.232
H -2.216 -3.268 -0.030
N -0.821 -1.760 0.180
F 2.013 -1.885 0.687
H -2.838 2.196 1.370
C 2.434 -0.538 -1.124
H 3.287 -1.123 -1.421
SMILES: N[C@@H]1SCN(/C(F)=C\O/C=N/O)c2ncc(O)nc21

29
C9H10FN5O3S
H 1.311 -2.479 2.388
H 2.377 1.347 -1.646
C 1.461 0.933 -2.065
O -2.304 -1.019 1.249
H -2.829 -0.577 1.920
N 1.266 -1.521 0.560
O -1.270 -1.848 -0.907
H 1.588 0.814 -3.136
N -1.009 2.652 0.508
H 0.493 0.447 4.218
H 1.032 2.843 0.280
H -0.929 2.818 1.503
H -1.737 1.957 0.373
H -2.098 -0.180 -1.853
C -2.002 -0.716 -0.920
C 0.636 0.781 0.623
H -0.717 -2.908 -2.627
C 0.802 -0.381 2.573
C 0.635 -1.340 -2.232
C 1.024 -0.364 -0.066
N 1.223 -0.361 -1.461
C 1.140 -1.547 1.869
S 0.098 2.086 -1.789
O 0.722 -0.439 3.916
C -0.468 -2.058 -2.013
C 0.250 2.127 0.020
N -2.573 -0.239 0.112
N 0.559 0.754 1.966
F 1.320 -1.581 -3.361
SMILES: N[C@@H]1SCN(/C(F)=C\O/C=N\O)c2ncc(O)nc21

37
C12H14BrF3N4O2S
N -4.973 -0.136 -0.462
H 2.919 1.101 2.225
O 1.139 2.546 -1.652
C 2.440 -0.940 2.005
H -0.873 -1.784 2.579
H 2.049 2.136 -3.450
H 2.457 3.685 -2.664
Br -2.986 1.814 1.174
H -3.330 -0.918 -1.440
H 0.470 0.751 -2.430
H 3.807 0.279 0.937
C 0.698 1.217 -1.463
C 3.030 0.273 -1.552
H -2.087 -3.995 2.395
H -0.742 2.199 -0.080
H -5.043 0.655 -1.087
O 1.858 0.907 0.541
C 1.733 0.338 -0.758
N -3.365 -3.058 0.976
F 2.375 -1.915 1.091
N -1.672 -1.935 1.989
C -3.338 -1.736 0.598
C -2.351 -1.047 1.202
C 2.827 0.395 1.402
H -5.275 0.158 0.457
N -1.273 0.244 -0.555
C -0.548 1.278 -0.628
C 2.256 2.632 -2.496
H 3.774 -0.358 -1.069
C -2.361 -3.118 1.833
C -2.406 0.131 0.286
F 1.243 -0.887 2.607
F 3.336 -1.308 2.922
H 1.302 -0.665 -0.696
S 3.756 1.909 -1.787
H 2.810 -0.178 -2.521
C -3.656 -0.668 -0.430
SMILES: N[C@@H]1c2nc[nH]c2[C@@]1(Br)/N=C/[C@H]1OCSC[C@H]1OCC(F)(F)F

37
C12H14BrF3N4O2S
F -3.613 3.443 3.138
O -1.036 1.914 1.192
C 0.639 1.170 2.822
C 0.422 -1.807 -1.988
H 0.065 0.519 -5.139
C 1.779 -1.078 1.925
C 0.260 -0.345 -2.260
H -1.026 3.273 2.777
H 1.571 1.469 0.198
C -2.949 2.398 2.636
F -2.711 1.555 3.653
H -1.221 0.211 2.384
H 1.849 -0.198 -3.793
Br -1.599 0.314 -2.396
H 2.199 -2.057 2.135
C 0.880 -0.694 -3.737
H 2.517 -0.475 1.393
C 0.934 -2.110 -3.196
O 0.632 -1.281 1.127
H 0.226 1.711 3.672
F -3.745 1.771 1.777
N 0.543 -2.929 -1.215
H 0.349 -3.027 -0.233
H -0.858 -0.389 0.115
N 1.029 0.619 -1.520
C 0.021 -0.073 0.672
N 0.157 -0.467 -4.941
C -1.666 2.880 1.984
C -0.464 0.784 1.845
H -1.934 3.695 1.315
S 1.397 -0.317 3.512
N 1.383 -3.404 -3.269
C 1.113 -3.857 -2.056
H -0.769 -0.871 -4.898
H 1.302 -4.864 -1.724
H 1.392 1.800 2.348
C 0.931 0.717 -0.255
SMILES: N[C@@H]1c2nc[nH]c2[C@@]1(Br)/N=C\[C@H]1OCSC[C@H]1OCC(F)(F)F